# Bond dissociation enthalpies (computed, isolated molecules, 298.15 K, from a machine-learned potential, ±0.019 eV)

## C=CC(O)P(C)C

bond: radicals formed | bond dissociation enthalpy (eV)
C-H: [CH]=CC(O)P(C)C + hydrogen atom ([H]) | 4.827
C-H: C=[C]C(O)P(C)C + hydrogen atom ([H]) | 4.733
C-H: [CH2]P(C)C(O)C=C + hydrogen atom ([H]) | 4.261
O-H: C=CC([O])P(C)C + hydrogen atom ([H]) | 4.146
C-C: vinyl radical ([CH]=C) + CP(C)[CH]O | 4.066
C-H: C=C[C](O)P(C)C + hydrogen atom ([H]) | 3.387
C-O: C=C[CH]P(C)C + hydroxyl radical ([OH]) | 3.382
C-P: C=CC(O)[P]C + methyl radical ([CH3]) | 3.275
C-P: C=C[CH]O + C[P]C | 2.294

## C=CC(O)SC

C-H: [CH]=CC(O)SC + hydrogen atom ([H]) | 4.853
C-H: C=[C]C(O)SC + hydrogen atom ([H]) | 4.778
O-H: C=CC([O])SC + hydrogen atom ([H]) | 4.467
C-H: [CH2]SC(O)C=C + hydrogen atom ([H]) | 4.129
C-C: vinyl radical ([CH]=C) + CS[CH]O | 4.121
C-H: C=C[C](O)SC + hydrogen atom ([H]) | 3.481
C-O: C=C[CH]SC + hydroxyl radical ([OH]) | 3.404
C-S: C=CC(O)[S] + methyl radical ([CH3]) | 3.261
C-S: C=C[CH]O + C[S] | 2.429

## C=CC(O)[N+](=O)[O-]

C-H: [CH]=CC(O)[N+](=O)[O-] + hydrogen atom ([H]) | 4.876
C-H: C=[C]C(O)[N+](=O)[O-] + hydrogen atom ([H]) | 4.828
O-H: C=CC([O])[N+](=O)[O-] + hydrogen atom ([H]) | 4.782
C-C: vinyl radical ([CH]=C) + O=[N+]([O-])[CH]O | 3.867
C-O: C=C[CH][N+](=O)[O-] + hydroxyl radical ([OH]) | 3.580
C-H: C=C[C](O)[N+](=O)[O-] + hydrogen atom ([H]) | 3.308
C-N: C=C[CH]O + O=[N+][O-] | 1.948

## C=CC(O)[SiH3]

C-H: [CH]=CC(O)[SiH3] + hydrogen atom ([H]) | 4.852
C-H: C=[C]C(O)[SiH3] + hydrogen atom ([H]) | 4.713
O-H: C=CC([O])[SiH3] + hydrogen atom ([H]) | 4.161
Si-H: C=CC(O)[SiH2] + hydrogen atom ([H]) | 4.002
C-C: vinyl radical ([CH]=C) + O[CH][SiH3] | 3.994
C-H: C=C[C](O)[SiH3] + hydrogen atom ([H]) | 3.326
C-O: C=C[CH][SiH3] + hydroxyl radical ([OH]) | 3.277
C-Si: C=C[CH]O + [SiH3] | 2.721